## Bonds broken and formed, calculated (gas phase, 298.15 K, bond dissociation enthalpies in kcal/mol, ±0.4 kcal/mol)

COC(=O)C(O)S + [H][H] → O + COC(=O)CS
Broken: O-C in COC(=O)C(O)S 80.2, H-H in [H][H] 104.1
Formed: O-H in O 118.6, C-H in COC(=O)CS 84.0
ΔH = 184.3 - 202.6 = -18.3 kcal/mol